**Isomers (computed, gas phase, 298.15 K)**

C11H22N6O6 (±0.04 eV)

isomer,ΔH relative to the lowest isomer listed (eV)
CN[C@]1(OC(=O)C2CNC2)O[C@H](CN)[C@H](NO)[C@@]1(NN)C(=O)O,0.000
NN[C@H]1CC[C@](OCC=O)(C(=O)O[C@H](NN)C(N)=O)[C@@H](NO)C1,0.090

C11H9NO4 (±0.011 eV)

isomer,ΔH relative to the lowest isomer listed (eV)
O=C(O)/C=C/C=C/c1ccc([N+](=O)[O-])cc1,0.000
O=C(O)/C=C\C=C\c1ccc([N+](=O)[O-])cc1,0.032
O=C(O)/C=C/C=C\c1ccc([N+](=O)[O-])cc1,0.114
O=C(O)/C=C\C=C/c1ccc([N+](=O)[O-])cc1,0.181

C6H6O2S (±0.018 eV)

isomer,ΔH relative to the lowest isomer listed (eV)
O=COCc1cccs1,0.000
C#C[C@H]1C[C@H](S)OC1=O,1.387
C#C[C@H]1C[C@H](S)C(=O)O1,1.446
CC#CC(=O)CC(=O)S,1.519

C9H8F3NO (±0.03 eV)

isomer,ΔH relative to the lowest isomer listed (eV)
NC(=O)[C@H](c1ccccc1)C(F)(F)F,0.000
O=C(NCC(F)(F)F)c1ccccc1,0.067
FC(F)(F)OC/N=C/c1ccccc1,1.052
C=C(C)c1cccnc1OC(F)(F)F,1.126
C/C(=C\OC(F)(F)F)c1ccncc1,1.252
O[C@H]1N[C@H]1c1ccc(C(F)(F)F)cc1,1.612
FC(F)(F)/C=C/OCc1ccncc1,1.728
C/C(=N\O)c1ccc(C(F)(F)F)cc1,1.898
C/[N+]([O-])=C/c1ccc(C(F)(F)F)cc1,2.447
C[C@H](N=O)c1ccc(C(F)(F)F)cc1,2.721

C11H13F (±0.01 eV)

isomer,ΔH relative to the lowest isomer listed (eV)
C[C@H]1Cc2ccccc2C[C@@H]1F,0.000
C[C@H]1Cc2ccccc2C[C@H]1F,0.008

C10H17N (±0.009 eV)

isomer,ΔH relative to the lowest isomer listed (eV)
CC#C/C=C/N(C)CC(C)C,0.000
CC#C/C=C\N(C)CC(C)C,0.063